Calculated positions (Å), a molecule relaxed and distorted. Atoms in the order of the SMILES, hydrogens last

**CC(C)(C)[C@H]1CC[C@H]1C(F)(F)F**

Relaxed:
| atom | x (Å) | y (Å) | z (Å) |
| --- | --- | --- | --- |
| C1 | -0.791 | 0.661 | 2.186 |
| C2 | -0.878 | 0.135 | 0.750 |
| C3 | -2.079 | 0.776 | 0.057 |
| C4 | -1.067 | -1.380 | 0.813 |
| C5 | 0.406 | 0.589 | 0.051 |
| C6 | 1.803 | 0.084 | 0.476 |
| C7 | 2.289 | 0.379 | -0.959 |
| C8 | 0.816 | 0.362 | -1.440 |
| C9 | 0.489 | -0.929 | -2.133 |
| F10 | -0.819 | -1.057 | -2.407 |
| F11 | 1.131 | -0.991 | -3.312 |
| F12 | 0.856 | -2.019 | -1.444 |
| H13 | -0.674 | 1.746 | 2.199 |
| H14 | 0.055 | 0.220 | 2.715 |
| H15 | -1.698 | 0.412 | 2.737 |
| H16 | -3.001 | 0.511 | 0.576 |
| H17 | -2.167 | 0.442 | -0.976 |
| H18 | -1.993 | 1.864 | 0.061 |
| H19 | -1.930 | -1.602 | 1.443 |
| H20 | -0.201 | -1.875 | 1.251 |
| H21 | -1.254 | -1.817 | -0.163 |
| H22 | 0.426 | 1.679 | 0.149 |
| H23 | 1.804 | -0.985 | 0.678 |
| H24 | 2.294 | 0.608 | 1.293 |
| H25 | 2.960 | -0.337 | -1.425 |
| H26 | 2.710 | 1.377 | -1.050 |
| H27 | 0.515 | 1.147 | -2.131 |

0.603 eV higher:
| atom | x (Å) | y (Å) | z (Å) |
| --- | --- | --- | --- |
| C1 | -0.791 | 0.661 | 2.186 |
| C2 | -0.878 | 0.135 | 0.750 |
| C3 | -2.079 | 0.776 | 0.057 |
| C4 | -1.067 | -1.380 | 0.813 |
| C5 | 0.406 | 0.589 | 0.051 |
| C6 | 1.862 | 0.147 | 0.574 |
| C7 | 2.289 | 0.379 | -0.959 |
| C8 | 0.816 | 0.362 | -1.440 |
| C9 | 0.489 | -0.929 | -2.133 |
| F10 | -0.819 | -1.057 | -2.407 |
| F11 | 1.131 | -0.991 | -3.312 |
| F12 | 0.856 | -2.019 | -1.444 |
| H13 | -0.674 | 1.746 | 2.199 |
| H14 | 0.055 | 0.220 | 2.715 |
| H15 | -1.698 | 0.412 | 2.737 |
| H16 | -3.001 | 0.511 | 0.576 |
| H17 | -2.167 | 0.442 | -0.976 |
| H18 | -1.993 | 1.864 | 0.061 |
| H19 | -1.930 | -1.602 | 1.443 |
| H20 | -0.201 | -1.875 | 1.251 |
| H21 | -1.254 | -1.817 | -0.163 |
| H22 | 0.426 | 1.679 | 0.149 |
| H23 | 1.804 | -0.985 | 0.678 |
| H24 | 2.294 | 0.608 | 1.293 |
| H25 | 2.960 | -0.337 | -1.425 |
| H26 | 2.710 | 1.377 | -1.050 |
| H27 | 0.515 | 1.147 | -2.131 |